Calculated geometry (isolated molecules, Å, at the energy minimum)

C/C(=C/C(=O)O)[N+](=O)[O-], C4H5NO4:

Rotational constants (GHz): 2.714, 1.265, 0.998

14
C/C(=C/C(=O)O)[N+](=O)[O-] C4H5NO4
O 1.3144 0.3736 -1.9558
C 0.5255 0.2388 0.1915
N 1.2083 -0.3430 -0.9765
H 1.9223 1.8026 0.5111
C 1.4591 0.9908 1.0707
C -0.7810 0.0650 0.3716
O -1.2848 -1.2440 -1.5631
H -1.2481 0.5047 1.2396
H 0.9235 1.4001 1.9219
O 1.6826 -1.4555 -0.8325
H 2.2480 0.3287 1.4258
O -2.9123 -0.7227 -0.1051
H -3.4171 -1.2366 -0.7482
C -1.6406 -0.7024 -0.5510

C/C(=C\C(=O)O)c1ccc(C#N)cc1, C11H9NO2:

Rotational constants (GHz): 2.248, 0.281, 0.254

23
C/C(=C\C(=O)O)c1ccc(C#N)cc1 C11H9NO2
H 0.9956 -2.1081 0.0663
C 1.2142 -1.1300 -0.3361
H 2.0434 2.3563 -1.7716
H -1.5410 -1.1641 2.5792
C 2.3444 -0.9604 -1.1207
H 3.0001 -1.7937 -1.3263
C 0.3506 -0.0608 -0.0767
H 0.2130 -1.2823 2.2893
C 3.8147 0.4820 -2.4474
C -1.9670 0.4480 0.4684
C 0.6674 1.1967 -0.6020
C -0.7733 -1.3072 1.8290
H 0.0368 2.0449 -0.3776
C -3.2523 0.3565 1.1815
H -0.9147 -2.3031 1.4046
O -4.1131 1.2860 0.7073
C 2.6405 0.2979 -1.6449
O -3.5646 -0.4116 2.0583
H -4.9327 1.1656 1.2029
H -1.9595 1.1486 -0.3538
C -0.8633 -0.2707 0.7473
N 4.7614 0.6293 -3.0980
C 1.7994 1.3801 -1.3789